Calculated effects of one substituent (isolated molecules, 298.15 K, ±0.6 kcal/mol)

Bond dissociation enthalpy

| substituent | molecule | product | bond dissociation enthalpy (kcal/mol) |
| --- | --- | --- | --- |
| isopropenyl | C=C(C)c1cccc(CC(C)C)c1 | C=C(C)c1c[c]cc(CC(C)C)c1 + [H] | 112.4 |
| H | CC(C)Cc1ccccc1 | CC(C)Cc1c[c]ccc1 + [H] | 112.4 |
| propynyl | CC#Cc1cccc(CC(C)C)c1 | CC#Cc1c[c]cc(CC(C)C)c1 + [H] | 112.5 |
| nitrosooxy | CC(C)Cc1cccc(ON=O)c1 | CC(C)Cc1c[c]cc(ON=O)c1 + [H] | 112.8 |
| azido | CC(C)Cc1cccc(N=[N+]=[N-])c1 | CC(C)Cc1c[c]cc(N=[N+]=[N-])c1 + [H] | 112.8 |
| formyl | CC(C)Cc1cccc(C=O)c1 | CC(C)Cc1c[c]cc(C=O)c1 + [H] | 112.9 |
| azidocarbonyl | CC(C)Cc1cccc(C(=O)N=[N+]=[N-])c1 | CC(C)Cc1c[c]cc(C(=O)N=[N+]=[N-])c1 + [H] | 112.9 |
| methylsulfonyloxy | CC(C)Cc1cccc(OS(C)(=O)=O)c1 | CC(C)Cc1c[c]cc(OS(C)(=O)=O)c1 + [H] | 113.0 |

| substituent | molecule | product | bond dissociation enthalpy (kcal/mol) |
| --- | --- | --- | --- |
| isopropyl | CC(C)C(N)C(=O)OCC(C)(C)C | CC(C)C([NH])C(=O)OCC(C)(C)C + [H] | 100.5 |
| H | CC(C)(C)COC(=O)CN | CC(C)(C)COC(=O)C[NH] + [H] | 100.5 |
| ethyl | CCC(N)C(=O)OCC(C)(C)C | CCC([NH])C(=O)OCC(C)(C)C + [H] | 100.5 |
| tert-butyl | CC(C)(C)COC(=O)C(N)C(C)(C)C | CC(C)(C)COC(=O)C([NH])C(C)(C)C + [H] | 100.8 |
| cyclopropyl | CC(C)(C)COC(=O)C(N)C1CC1 | CC(C)(C)COC(=O)C([NH])C1CC1 + [H] | 101.0 |
| benzyl | CC(C)(C)COC(=O)C(N)Cc1ccccc1 | CC(C)(C)COC(=O)C([NH])Cc1ccccc1 + [H] | 101.1 |
| methyl | CC(N)C(=O)OCC(C)(C)C | CC([NH])C(=O)OCC(C)(C)C + [H] | 101.2 |
| aminomethyl | CC(C)(C)COC(=O)C(N)CN | CC(C)(C)COC(=O)C([NH])CN + [H] | 101.3 |
| mercapto | CC(C)(C)COC(=O)C(N)S | CC(C)(C)COC(=O)C([NH])S + [H] | 101.4 |
| methylthio | CSC(N)C(=O)OCC(C)(C)C | CSC([NH])C(=O)OCC(C)(C)C + [H] | 101.5 |
| phenyl | CC(C)(C)COC(=O)C(N)c1ccccc1 | CC(C)(C)COC(=O)C([NH])c1ccccc1 + [H] | 101.5 |
| vinyl | C=CC(N)C(=O)OCC(C)(C)C | C=CC([NH])C(=O)OCC(C)(C)C + [H] | 101.7 |
| carbamoyl | CC(C)(C)COC(=O)C(N)C(N)=O | CC(C)(C)COC(=O)C([NH])C(N)=O + [H] | 101.8 |
| amino | CC(C)(C)COC(=O)C(N)N | CC(C)(C)COC(=O)C([NH])N + [H] | 102.2 |
| acetyl | CC(=O)C(N)C(=O)OCC(C)(C)C | CC(=O)C([NH])C(=O)OCC(C)(C)C + [H] | 102.4 |
| hydroxymethyl | CC(C)(C)COC(=O)C(N)CO | CC(C)(C)COC(=O)C([NH])CO + [H] | 102.4 |
| hydroxy | CC(C)(C)COC(=O)C(N)O | CC(C)(C)COC(=O)C([NH])O + [H] | 102.5 |
| acetamido | CC(=O)NC(N)C(=O)OCC(C)(C)C | CC(=O)NC([NH])C(=O)OCC(C)(C)C + [H] | 102.7 |
| cyano | CC(C)(C)COC(=O)C(N)C#N | CC(C)(C)COC(=O)C([NH])C#N + [H] | 102.7 |
| ethynyl | C#CC(N)C(=O)OCC(C)(C)C | C#CC([NH])C(=O)OCC(C)(C)C + [H] | 102.7 |
| methoxycarbonyl | COC(=O)C(N)C(=O)OCC(C)(C)C | COC(=O)C([NH])C(=O)OCC(C)(C)C + [H] | 102.8 |
| carboxy | CC(C)(C)COC(=O)C(N)C(=O)O | CC(C)(C)COC(=O)C([NH])C(=O)O + [H] | 103.2 |
| dimethylamino | CN(C)C(N)C(=O)OCC(C)(C)C | CN(C)C([NH])C(=O)OCC(C)(C)C + [H] | 103.2 |
| acetoxy | CC(=O)OC(N)C(=O)OCC(C)(C)C | CC(=O)OC([NH])C(=O)OCC(C)(C)C + [H] | 103.4 |
| methoxy | COC(N)C(=O)OCC(C)(C)C | COC([NH])C(=O)OCC(C)(C)C + [H] | 103.8 |
| formyl | CC(C)(C)COC(=O)C(N)C=O | CC(C)(C)COC(=O)C([NH])C=O + [H] | 103.8 |
| methylsulfonyl | CC(C)(C)COC(=O)C(N)S(C)(=O)=O | CC(C)(C)COC(=O)C([NH])S(C)(=O)=O + [H] | 103.9 |
| trifluoromethyl | CC(C)(C)COC(=O)C(N)C(F)(F)F | CC(C)(C)COC(=O)C([NH])C(F)(F)F + [H] | 104.0 |
| bromo | CC(C)(C)COC(=O)C(N)Br | CC(C)(C)COC(=O)C([NH])Br + [H] | 105.8 |
| fluoro | CC(C)(C)COC(=O)C(N)F | CC(C)(C)COC(=O)C([NH])F + [H] | 106.0 |
| chloro | CC(C)(C)COC(=O)C(N)Cl | CC(C)(C)COC(=O)C([NH])Cl + [H] | 106.4 |
| nitro | CC(C)(C)COC(=O)C(N)[N+](=O)[O-] | CC(C)(C)COC(=O)C([NH])[N+](=O)[O-] + [H] | 106.5 |

Loss of water

| substituent | molecule | product | reaction enthalpy (kcal/mol) |
| --- | --- | --- | --- |
| vinyl | C=CC(Cl)CO | C=CC(=C)Cl + O | 6.1 |
| isopropenyl | C=C(C)C(Cl)CO | C=C(C)C(=C)Cl + O | 6.9 |
| 2-thienyl | OCC(Cl)c1cccs1 | C=C(Cl)c1cccs1 + O | 7.3 |
| trimethylsilyl | C[Si](C)(C)C(Cl)CO | C=C(Cl)[Si](C)(C)C + O | 7.6 |
| silyl | OCC([SiH3])Cl | C=C([SiH3])Cl + O | 7.9 |
| ethynyl | C#CC(Cl)CO | C#CC(=C)Cl + O | 8.0 |
| formyl | O=CC(Cl)CO | C=C(Cl)C=O + O | 8.2 |
| 4-cyanophenyl | N#Cc1ccc(C(Cl)CO)cc1 | C=C(Cl)c1ccc(C#N)cc1 + O | 8.2 |
| 4-(trifluoromethyl)phenyl | OCC(Cl)c1ccc(C(F)(F)F)cc1 | C=C(Cl)c1ccc(C(F)(F)F)cc1 + O | 8.4 |
| dimethylphosphino | CP(C)C(Cl)CO | C=C(Cl)P(C)C + O | 8.5 |
| 4-methylphenyl | Cc1ccc(C(Cl)CO)cc1 | C=C(Cl)c1ccc(C)cc1 + O | 8.5 |
| 4-pyridyl | OCC(Cl)c1ccncc1 | C=C(Cl)c1ccncc1 + O | 8.7 |
| tert-butyl | CC(C)(C)C(Cl)CO | C=C(Cl)C(C)(C)C + O | 8.7 |
| cyano | N#CC(Cl)CO | C=C(Cl)C#N + O | 8.7 |
| isopropyl | CC(C)C(Cl)CO | C=C(Cl)C(C)C + O | 8.8 |
| 4-chlorophenyl | OCC(Cl)c1ccc(Cl)cc1 | C=C(Cl)c1ccc(Cl)cc1 + O | 8.9 |
| phenyl | OCC(Cl)c1ccccc1 | C=C(Cl)c1ccccc1 + O | 9.0 |
| methyl | CC(Cl)CO | C=C(C)Cl + O | 9.4 |
| acetyl | CC(=O)C(Cl)CO | C=C(Cl)C(C)=O + O | 9.5 |
| allyl | C=CCC(Cl)CO | C=CCC(=C)Cl + O | 9.6 |
| ethyl | CCC(Cl)CO | C=C(Cl)CC + O | 9.6 |
| cyclobutyl | OCC(Cl)C1CCC1 | C=C(Cl)C1CCC1 + O | 9.7 |
| carboxy | O=C(O)C(Cl)CO | C=C(Cl)C(=O)O + O | 9.7 |
| methylthio | CSC(Cl)CO | C=C(Cl)SC + O | 9.8 |
| methoxycarbonyl | COC(=O)C(Cl)CO | C=C(Cl)C(=O)OC + O | 9.9 |
| propargyl | C#CCC(Cl)CO | C#CCC(=C)Cl + O | 10.0 |
| cyclopropyl | OCC(Cl)C1CC1 | C=C(Cl)C1CC1 + O | 10.1 |
| cyanomethyl | N#CCC(Cl)CO | C=C(Cl)CC#N + O | 10.1 |
| fluoromethyl | OCC(Cl)CF | C=C(Cl)CF + O | 10.2 |
| methoxymethyl | COCC(Cl)CO | C=C(Cl)COC + O | 10.3 |
| carboxymethyl | O=C(O)CC(Cl)CO | C=C(Cl)CC(=O)O + O | 10.7 |
| trifluoromethyl | OCC(Cl)C(F)(F)F | C=C(Cl)C(F)(F)F + O | 11.1 |
| chloro | OCC(Cl)Cl | C=C(Cl)Cl + O | 11.3 |
| difluoromethyl | OCC(Cl)C(F)F | C=C(Cl)C(F)F + O | 11.6 |
| dimethylamino | CN(C)C(Cl)CO | C=C(Cl)N(C)C + O | 11.6 |
| fluoro | OCC(F)Cl | C=C(F)Cl + O | 11.8 |
| methylsulfonyl | CS(=O)(=O)C(Cl)CO | C=C(Cl)S(C)(=O)=O + O | 11.9 |
| bromo | OCC(Cl)Br | C=C(Cl)Br + O | 12.0 |
| nitro | O=[N+]([O-])C(Cl)CO | C=C(Cl)[N+](=O)[O-] + O | 12.3 |
| acetoxy | CC(=O)OC(Cl)CO | C=C(Cl)OC(C)=O + O | 13.4 |